Computed enthalpies of homolysis (isolated molecules, 298.15 K, some bonds left out, ±0.6 kcal/mol)

CSC(C(=O)c1ccccn1)c1ccns1

bond: radicals formed, enthalpy of homolysis (kcal/mol)
- C-S: [CH3] + O=C(c1ccccn1)C([S])c1ccns1, 75.4
- C-S: C[S] + O=C([CH]c1ccns1)c1ccccn1, 53.3
- C-C: CS[CH]c1ccns1 + O=[C]c1ccccn1, 70.9
- C-C: CSC([C]=O)c1ccns1 + [c]1ccccn1, 97.4
- C-C: CS[CH]C(=O)c1ccccn1 + [c]1ccns1, 90.6
- C-H: [CH2]SC(C(=O)c1ccccn1)c1ccns1 + [H], 95.5
- C-H: CS[C](C(=O)c1ccccn1)c1ccns1 + [H], 82.3
- C-H: CSC(C(=O)c1[c]cccn1)c1ccns1 + [H], 115.1
- C-H: CSC(C(=O)c1c[c]ccn1)c1ccns1 + [H], 112.3
- C-H: CSC(C(=O)c1cc[c]cn1)c1ccns1 + [H], 113.7
- C-H: CSC(C(=O)c1ccc[c]n1)c1ccns1 + [H], 108.0
- C-H: CSC(C(=O)c1ccccn1)c1[c]cns1 + [H], 116.5
- C-H: CSC(C(=O)c1ccccn1)c1c[c]ns1 + [H], 110.6

CSC(C)(C)c1cccnc1

- C-S: [CH3] + CC(C)([S])c1cccnc1, 75.2
- C-S: C[S] + C[C](C)c1cccnc1, 60.5
- C-C: CS[C](C)c1cccnc1 + [CH3], 75.2
- C-C: CS[C](C)C + [c]1cccnc1, 95.5
- C-H: [CH2]SC(C)(C)c1cccnc1 + [H], 94.1
- C-H: [CH2]C(C)(SC)c1cccnc1 + [H], 100.5
- C-H: CSC(C)(C)c1[c]ccnc1 + [H], 111.2
- C-H: CSC(C)(C)c1c[c]cnc1 + [H], 112.9
- C-H: CSC(C)(C)c1cc[c]nc1 + [H], 107.4
- C-H: CSC(C)(C)c1[c]nccc1 + [H], 105.9

CSC(C)(c1ccc(C(F)(F)F)cn1)N1CCCN(C)C1

- C-S: [CH3] + CN1CCCN(C(C)([S])c2ccc(C(F)(F)F)cn2)C1, 73.4
- C-S: C[S] + C[C](c1ccc(C(F)(F)F)cn1)N1CCCN(C)C1, 53.9
- C-C: CS[C](c1ccc(C(F)(F)F)cn1)N1CCCN(C)C1 + [CH3], 68.3
- C-C: CS[C](C)N1CCCN(C)C1 + FC(F)(F)c1cc[c]nc1, 88.8
- C-C: CSC(C)(c1cc[c]cn1)N1CCCN(C)C1 + F[C](F)F, 110.6
- C-F: CSC(C)(c1ccc([C](F)F)cn1)N1CCCN(C)C1 + [F], 119.6
- C-N: CS[C](C)c1ccc(C(F)(F)F)cn1 + CN1CCC[N]C1, 63.1
- C-N: CSC(C)(c1ccc(C(F)(F)F)cn1)N1CCC[N]C1 + [CH3], 80.9
- C-H: [CH2]SC(C)(c1ccc(C(F)(F)F)cn1)N1CCCN(C)C1 + [H], 93.3
- C-H: [CH2]C(SC)(c1ccc(C(F)(F)F)cn1)N1CCCN(C)C1 + [H], 100.9
- C-H: CSC(C)(c1[c]cc(C(F)(F)F)cn1)N1CCCN(C)C1 + [H], 113.3
- C-H: CSC(C)(c1c[c]c(C(F)(F)F)cn1)N1CCCN(C)C1 + [H], 113.1
- C-H: CSC(C)(c1ccc(C(F)(F)F)[c]n1)N1CCCN(C)C1 + [H], 107.6
- C-H: CSC(C)(c1ccc(C(F)(F)F)cn1)N1[CH]CCN(C)C1 + [H], 92.3
- C-H: CSC(C)(c1ccc(C(F)(F)F)cn1)N1C[CH]CN(C)C1 + [H], 100.8
- C-H: [CH2]N1CCCN(C(C)(SC)c2ccc(C(F)(F)F)cn2)C1 + [H], 92.1
- C-H: CSC(C)(c1ccc(C(F)(F)F)cn1)N1[CH]N(C)CCC1 + [H], 89.4

CSC(C)C1CCNC1

- C-S: [CH3] + CC([S])C1CCNC1, 73.0
- C-S: C[S] + C[CH]C1CCNC1, 72.4
- C-C: CS[CH]C1CCNC1 + [CH3], 82.2
- C-C: C[CH]SC + [CH]1CCNC1, 79.8
- C-H: [CH2]SC(C)C1CCNC1 + [H], 93.4
- C-H: CS[C](C)C1CCNC1 + [H], 92.7
- C-H: [CH2]C(SC)C1CCNC1 + [H], 100.7
- C-H: CSC(C)[C]1CCNC1 + [H], 94.8
- C-H: CSC(C)C1[CH]CNC1 + [H], 97.5
- C-H: CSC(C)C1C[CH]NC1 + [H], 90.5
- N-H: CSC(C)C1CC[N]C1 + [H], 91.9
- C-H: CSC(C)C1[CH]NCC1 + [H], 91.5

CSC(C)OC1CCc2nonc21

- C-S: [CH3] + CC([S])OC1CCc2nonc21, 74.5
- C-S: C[S] + C[CH]OC1CCc2nonc21, 71.5
- C-C: CS[CH]OC1CCc2nonc21 + [CH3], 86.7
- C-O: C[CH]SC + [O]C1CCc2nonc21, 85.3
- C-O: CSC(C)[O] + [CH]1CCc2nonc21, 73.4
- C-H: [CH2]SC(C)OC1CCc2nonc21 + [H], 94.2
- C-H: CS[C](C)OC1CCc2nonc21 + [H], 93.6
- C-H: [CH2]C(OC1CCc2nonc21)SC + [H], 101.7
- C-H: CSC(C)O[C]1CCc2nonc21 + [H], 84.1
- C-H: CSC(C)OC1[CH]Cc2nonc21 + [H], 100.6
- C-H: CSC(C)OC1C[CH]c2nonc21 + [H], 90.6

CSC(F)(F)Nc1nnc(Sc2nnon2)c(N)n1

- C-S: [CH3] + Nc1nc(NC(F)(F)[S])nnc1Sc1nnon1, 77.7
- C-S: C[S] + Nc1nc(N[C](F)F)nnc1Sc1nnon1, 72.2
- C-F: CS[C](F)Nc1nnc(Sc2nnon2)c(N)n1 + [F], 113.6
- C-N: CS[C](F)F + [NH]c1nnc(Sc2nnon2)c(N)n1, 89.1
- C-N: CSC([NH])(F)F + Nc1n[c]nnc1Sc1nnon1, 105.8
- C-S: CSC(F)(F)Nc1nnc([S])c(N)n1 + [c]1nnon1, 85.2
- C-N: CSC(F)(F)Nc1n[c]c(Sc2nnon2)nn1 + [NH2], 111.2
- C-H: [CH2]SC(F)(F)Nc1nnc(Sc2nnon2)c(N)n1 + [H], 96.9
- N-H: CSC(F)(F)[N]c1nnc(Sc2nnon2)c(N)n1 + [H], 104.8
- N-H: CSC(F)(F)Nc1nnc(Sc2nnon2)c([NH])n1 + [H], 102.8